**Reaction enthalpies from bond strengths (calculated, isolated molecules, 298.15 K, bond dissociation enthalpies in kcal/mol, ±0.5 kcal/mol)**

c1cc(C2CCN2)ccn1 + Br (hydrogen bromide) -> BrC1CCN1 + c1ccncc1 (pyridine); broken C-C in c1cc(C2CCN2)ccn1 100.7, Br-H in Br (hydrogen bromide) 87.2; formed C-Br in BrC1CCN1 71.4, C-H in c1ccncc1 (pyridine) 111.9; ΔH 187.9 - 183.3 = 4.6 kcal/mol

CC(C)c1cccc2ccc(F)cc12 + Cl (hydrogen chloride) -> CCl (chloromethane) + CCc1cccc2ccc(F)cc12; broken C-C in CC(C)c1cccc2ccc(F)cc12 74.9, Cl-H in Cl (hydrogen chloride) 103.0; formed C-Cl in CCl (chloromethane) 83.6, C-H in CCc1cccc2ccc(F)cc12 86.6; ΔH 177.9 - 170.2 = 7.7 kcal/mol

CCc1cccnc1C#N + C (methane) -> CCc1cccnc1C + C#N (hydrogen cyanide); broken C-C in CCc1cccnc1C#N 126.9, C-H in C (methane) 104.7; formed C-C in CCc1cccnc1C 98.8, C-H in C#N (hydrogen cyanide) 126.3; ΔH 231.6 - 225.1 = 6.5 kcal/mol